Computed positions (Å) and forces (kJ/mol/Å, ±0.9), one bond to hydrogen stretched or pressed. Atoms in the order of the SMILES, hydrogens last

| molecule | bond | relaxed length (Å) | length (Å) | force on H, away from its neighbour (kJ/mol/Å) | energy above the relaxed shape (kJ/mol) |
| --- | --- | --- | --- | --- | --- |
| C=CCC[C@](O)(C#N)C(=O)O | C3–H15 | 1.089 | 0.959 | 610.7 | 34.8 |
| COC[C@H]1CC[C@@H](O)C1=O | C5–H18 | 1.090 | 1.004 | 350.8 | 13.9 |

C=CCC[C@](O)(C#N)C(=O)O:

atom x y z Fx Fy Fz
C1 -0.052 -2.404 2.559 1.4 4.0 -1.5
C2 -0.707 -1.807 1.565 -9.1 -8.2 -6.2
C3 -0.511 -0.378 1.166 -368.3 -256.8 -367.6
C4 0.032 -0.279 -0.257 -8.5 -5.4 -6.3
C5 0.210 1.174 -0.707 -1.2 -0.2 -0.7
O6 1.044 1.853 0.187 0.4 -1.7 2.1
C7 -1.111 1.845 -0.782 -3.2 1.4 -0.7
N8 -2.148 2.354 -0.838 2.0 -1.1 0.3
C9 0.839 1.232 -2.102 2.9 0.1 0.3
O10 1.855 1.837 -2.320 -1.6 -0.5 0.0
O11 0.149 0.545 -3.010 0.2 0.9 -2.0
H12 0.671 -1.863 3.156 -0.2 -1.1 0.4
H13 -0.224 -3.442 2.804 -0.1 0.9 0.3
H14 -1.427 -2.377 0.986 1.1 -1.1 1.3
H15 0.094 0.054 1.772 386.7 273.1 385.8
H16 -1.466 0.153 1.219 -5.2 -5.1 -6.1
H17 -0.634 -0.783 -0.958 1.7 0.6 -1.0
H18 1.010 -0.757 -0.316 1.3 0.0 0.7
H19 1.694 2.329 -0.347 0.1 0.5 0.0
H20 0.599 0.654 -3.858 -0.5 -0.3 1.1

COC[C@H]1CC[C@@H](O)C1=O:

atom x y z Fx Fy Fz
C1 -2.791 0.136 1.044 2.4 0.2 -2.2
O2 -1.538 -0.026 0.416 -2.8 0.9 2.0
C3 -0.638 -0.737 1.235 0.8 -1.8 2.7
C4 0.711 -0.755 0.547 -4.5 4.2 -2.6
C5 0.675 -1.236 -0.918 -265.0 189.8 62.2
C6 0.735 0.043 -1.772 -6.4 5.0 4.8
C7 1.688 0.930 -0.982 -4.6 -1.3 0.3
O8 1.663 2.290 -1.302 0.5 0.2 -1.7
C9 1.253 0.664 0.444 0.3 1.0 0.9
O10 1.265 1.502 1.314 -0.2 -1.0 -1.1
H11 -2.692 0.701 1.974 0.1 -0.2 0.4
H12 -3.428 0.685 0.356 -0.4 -0.2 -0.2
H13 -3.249 -0.833 1.265 0.0 -0.1 0.1
H14 -0.998 -1.762 1.393 0.2 1.1 -0.4
H15 -0.543 -0.247 2.211 -0.6 0.3 -0.4
H16 1.392 -1.346 1.162 1.5 -1.5 1.1
H17 -0.218 -1.821 -1.127 -6.1 4.8 1.5
H18 1.474 -1.813 -1.110 280.0 -200.9 -65.7
H19 -0.243 0.523 -1.800 1.5 0.6 -1.5
H20 1.074 -0.138 -2.788 0.7 -0.9 -1.6
H21 2.707 0.526 -1.081 2.4 -0.7 0.1
H22 1.636 2.764 -0.462 0.2 0.7 1.3